Conformers (computed, gas phase, atoms numbered as in the SMILES, hydrogens last, machine-learned potential, ±0.4 kJ/mol)

**CN(c1cc[nH]n1)[C@H]1CS[C@@H]2CNCN(C(N)=O)[C@@H]21**

conformer	shape	relative energy (kJ/mol)
1	C1-N2-C3-C4 -26°; C1-N2-C8-C9 -50°; C14-N15-C16-N17 -166°; N15-C16-N17-H35 172°	0.0
2	C1-N2-C3-C4 179°; C1-N2-C8-C9 -47°; C14-N15-C16-N17 -167°; N15-C16-N17-H35 41°	0.7
3	C1-N2-C3-C4 171°; C1-N2-C8-C9 -63°; C14-N15-C16-N17 -14°; N15-C16-N17-H35 -40°	3.6
4	C1-N2-C3-C4 168°; C1-N2-C8-C9 3°; C14-N15-C16-N17 -44°; N15-C16-N17-H35 -169°	13.4
5	C1-N2-C3-C4 13°; C1-N2-C8-C9 -65°; C14-N15-C16-N17 -1°; N15-C16-N17-H35 -37°	14.5

**CS/C=C\CN(C)C**

conformer	shape	relative energy (kJ/mol)
1	C1-S2-C3-C4 159°; C3-C4-C5-N6 -136°; C4-C5-N6-C7 -171°	0.0
2	C1-S2-C3-C4 -162°; C3-C4-C5-N6 127°; C4-C5-N6-C7 169°	0.3
3	C1-S2-C3-C4 170°; C3-C4-C5-N6 -123°; C4-C5-N6-C7 -169°	0.6
4	C1-S2-C3-C4 175°; C3-C4-C5-N6 121°; C4-C5-N6-C7 -68°	1.1
5	C1-S2-C3-C4 -155°; C3-C4-C5-N6 -101°; C4-C5-N6-C7 -60°	5.4

**CC(C)c1cc(N(C)c2nnns2)[nH]c1[N+](=O)[O-]**

conformer	shape	relative energy (kJ/mol)
1	C1-C2-C4-C5 -100°; C5-C6-N7-C8 0°; C6-N7-C9-N10 9°; N14-C15-N16-O17 179°; hydrogen bond N14-H···N10 2.02 Å	0.0
2	C1-C2-C4-C5 116°; C5-C6-N7-C8 -1°; C6-N7-C9-N10 8°; N14-C15-N16-O17 -179°; hydrogen bond N14-H···N10 2.03 Å	5.7
3	C1-C2-C4-C5 -103°; C5-C6-N7-C8 -152°; C6-N7-C9-N10 177°; N14-C15-N16-O17 -1°	11.9
4	C1-C2-C4-C5 -24°; C5-C6-N7-C8 -151°; C6-N7-C9-N10 177°; N14-C15-N16-O17 -180°	12.0
5	C1-C2-C4-C5 -100°; C5-C6-N7-C8 -25°; C6-N7-C9-N10 -173°; N14-C15-N16-O17 -1°	13.6